Molecules relaxed and distorted, computed positions (Å). Atoms in the order of the SMILES, hydrogens last

**CC(=O)OCC[C@@H](Cl)C(=O)O**

7.05 eV higher:
atom x y z
C1 0.20 -0.46 3.04
C2 -0.19 0.06 1.62
O3 0.15 1.10 1.17
O4 -1.15 -0.69 1.18
C5 -1.46 -0.41 -0.18
C6 -0.55 -0.97 -1.22
C7 0.80 -0.29 -1.35
Cl8 1.69 -1.03 -2.71
C9 0.77 1.30 -1.74
O10 -0.16 1.72 -2.24
O11 1.70 1.77 -1.27
H12 0.59 -1.10 2.91
H13 -0.66 -0.74 3.70
H14 0.68 0.47 3.48
H15 -1.47 0.65 -0.42
H16 -2.41 -0.77 -0.39
H17 -1.11 -0.75 -2.39
H18 -0.55 -2.01 -1.19
H19 1.38 -0.36 -0.40
H20 1.71 2.75 -1.65

Relaxed:
atom x y z
C1 0.17 -0.35 3.06
C2 -0.22 0.12 1.70
O3 0.14 1.15 1.19
O4 -1.01 -0.78 1.08
C5 -1.49 -0.41 -0.22
C6 -0.59 -0.95 -1.32
C7 0.77 -0.29 -1.38
Cl8 1.74 -1.08 -2.67
C9 0.69 1.18 -1.73
O10 -0.28 1.71 -2.21
O11 1.83 1.82 -1.45
H12 0.84 -1.20 2.97
H13 -0.70 -0.68 3.61
H14 0.68 0.45 3.59
H15 -1.60 0.66 -0.28
H16 -2.47 -0.89 -0.30
H17 -1.10 -0.79 -2.28
H18 -0.46 -2.02 -1.19
H19 1.34 -0.41 -0.47
H20 1.71 2.74 -1.70

**O=C1NC(=O)[C@H](CF)[C@@H]1CO**

1.36 eV higher:
atom x y z
O1 -0.67 -2.23 1.14
C2 0.12 -1.39 0.70
N3 1.30 -1.11 1.07
C4 1.97 0.00 0.37
O5 3.01 0.49 0.66
C6 0.85 0.56 -0.52
C7 0.36 1.82 -0.03
F8 -0.15 1.70 1.25
C9 -0.23 -0.54 -0.56
C10 -1.73 -0.06 -0.56
O11 -2.56 -1.22 -0.74
H12 1.75 -1.55 1.85
H13 1.30 0.78 -1.51
H14 1.26 2.52 0.15
H15 -0.36 2.42 -0.57
H16 -0.03 -1.19 -1.52
H17 -1.88 0.57 -1.53
H18 -2.00 0.40 0.37
H19 -2.36 -1.82 -0.15

Relaxed:
atom x y z
O1 -0.65 -2.26 1.11
C2 0.07 -1.42 0.63
N3 1.34 -1.11 1.07
C4 1.89 0.00 0.46
O5 2.98 0.46 0.69
C6 0.85 0.56 -0.51
C7 0.39 1.90 0.03
F8 -0.13 1.74 1.30
C9 -0.23 -0.54 -0.57
C10 -1.70 -0.12 -0.60
O11 -2.53 -1.23 -0.81
H12 1.79 -1.59 1.83
H13 1.32 0.73 -1.47
H14 1.24 2.58 0.10
H15 -0.39 2.34 -0.60
H16 -0.06 -1.16 -1.45
H17 -1.87 0.57 -1.43
H18 -1.96 0.40 0.33
H19 -2.34 -1.86 -0.11

**NC(=O)c1cccc(-c2ccncc2)c1**

6.94 eV higher:
atom x y z
N1 2.92 0.73 3.12
C2 1.87 0.90 2.59
O3 0.91 1.40 3.39
C4 1.46 0.54 1.23
C5 2.67 0.43 0.21
C6 2.42 0.21 -0.94
C7 1.03 -0.22 -1.50
C8 0.04 -0.14 -0.54
C9 -1.38 -0.28 -1.00
C10 -1.63 -1.47 -1.72
C11 -3.05 -1.64 -2.25
N12 -4.01 -0.89 -1.68
C13 -3.83 0.13 -0.89
C14 -2.37 0.42 -0.36
C15 0.22 0.50 0.83
H16 3.79 0.28 2.71
H17 3.09 0.94 4.21
H18 3.60 0.70 0.51
H19 3.15 -0.05 -1.69
H20 0.93 -0.44 -2.52
H21 -0.81 -1.92 -2.34
H22 -3.26 -2.31 -2.93
H23 -4.57 0.55 -0.58
H24 -2.14 1.31 0.29
H25 -0.58 0.51 1.47

Relaxed:
atom x y z
N1 3.00 0.86 3.17
C2 1.74 0.97 2.67
O3 0.82 1.39 3.34
C4 1.55 0.58 1.24
C5 2.61 0.47 0.33
C6 2.36 0.10 -0.98
C7 1.06 -0.18 -1.39
C8 -0.01 -0.07 -0.50
C9 -1.39 -0.36 -0.94
C10 -1.66 -1.37 -1.86
C11 -2.98 -1.60 -2.24
N12 -4.02 -0.91 -1.77
C13 -3.75 0.06 -0.89
C14 -2.47 0.37 -0.45
C15 0.25 0.32 0.81
H16 3.67 0.26 2.72
H17 3.10 1.01 4.16
H18 3.62 0.71 0.64
H19 3.17 0.04 -1.69
H20 0.87 -0.45 -2.42
H21 -0.87 -1.99 -2.26
H22 -3.21 -2.39 -2.94
H23 -4.60 0.62 -0.53
H24 -2.33 1.18 0.25
H25 -0.54 0.40 1.54

**C=C[C@@H](OC(C)=O)C(N)=O**

Relaxed:
atom x y z
C1 -1.59 -1.23 -2.25
C2 -0.53 -0.51 -1.90
C3 -0.43 0.17 -0.57
O4 0.66 -0.46 0.15
C5 0.57 -0.48 1.49
C6 1.71 -1.25 2.09
O7 -0.32 0.04 2.11
C8 -0.11 1.66 -0.72
N9 -0.38 2.39 0.39
O10 0.33 2.12 -1.74
H11 -1.65 -1.70 -3.22
H12 -2.43 -1.36 -1.58
H13 0.31 -0.36 -2.57
H14 -1.35 0.03 0.01
H15 1.70 -1.13 3.16
H16 2.65 -0.91 1.67
H17 1.60 -2.31 1.83
H18 -0.63 1.93 1.25
H19 -0.10 3.36 0.39

0.26 eV higher:
atom x y z
C1 -1.60 -1.25 -2.27
C2 -0.57 -0.50 -1.90
C3 -0.43 0.18 -0.59
O4 0.64 -0.45 0.15
C5 0.55 -0.47 1.49
C6 1.68 -1.27 2.07
O7 -0.35 0.05 2.10
C8 -0.13 1.69 -0.72
N9 -0.38 2.39 0.43
O10 0.34 2.12 -1.77
H11 -1.65 -1.70 -3.22
H12 -2.42 -1.36 -1.57
H13 0.31 -0.38 -2.57
H14 -1.36 0.01 0.04
H15 1.72 -1.15 3.18
H16 2.64 -0.95 1.66
H17 1.60 -2.30 1.85
H18 -0.61 1.92 1.24
H19 -0.09 3.33 0.38